## Computed bond lengths and angles of COC[C@H]1CC[C@H](Sc2c[nH]c(CO)n2)O[C@]2(C(=O)OC)C[C@@H]12 (isolated molecules, atoms numbered as in the SMILES, hydrogens last)

bond	length (Å)
C1-O2	1.407
O2-C3	1.409
C3-C4	1.512
C4-C5	1.543
C5-C6	1.547
C6-C7	1.549
C7-S8	1.798
S8-C9	1.749
C9:C10	1.367
C10:N11	1.384
N11:C12	1.353
C12-C13	1.496
C13-O14	1.404
C12:N15	1.311
C7-O16	1.443
O16-C17	1.393
C17-C18	1.495
C18=O19	1.208
C18-O20	1.342
O20-C21	1.432
C17-C22	1.526
C22-C23	1.491
C23-C4	1.508
N15:C9	1.379
C23-C17	1.503

angle	value (degrees)
C1-O2-C3	111.4
O2-C3-C4	108.9
C3-C4-C5	111.4
C3-C4-C23	119.0
C5-C4-C23	103.5
C4-C5-C6	115.1
C5-C6-C7	118.4
C6-C7-S8	107.1
C6-C7-O16	118.5
S8-C7-O16	107.0
C7-S8-C9	99.6
S8-C9-C10	130.7
S8-C9-N15	118.6
C10-C9-N15	110.7